**Conformers of COc1cc(O)cc([C@H](N)O)c1 (calculated, gas phase, atoms numbered as in the SMILES, hydrogens last, machine-learned potential, ±0.4 kJ/mol)**

conformer: shape | energy above the lowest (kJ/mol)
- 1: C1-O2-C3-C4 -1°; C4-C5-O6-H17 178°; C7-C8-C9-N10 -30°; C8-C9-N10-H20 -59°; C8-C9-O11-H22 51° | 0.0
- 2: C1-O2-C3-C4 -178°; C4-C5-O6-H17 2°; C7-C8-C9-N10 -23°; C8-C9-N10-H20 -58°; C8-C9-O11-H22 54° | 1.2
- 3: C1-O2-C3-C4 2°; C4-C5-O6-H17 -179°; C7-C8-C9-N10 -71°; C8-C9-N10-H20 -58°; C8-C9-O11-H22 -61° | 2.9
- 4: C1-O2-C3-C4 0°; C4-C5-O6-H17 180°; C7-C8-C9-N10 79°; C8-C9-N10-H20 -176°; C8-C9-O11-H22 -56° | 3.4
- 5: C1-O2-C3-C4 179°; C4-C5-O6-H17 -1°; C7-C8-C9-N10 -100°; C8-C9-N10-H20 -175°; C8-C9-O11-H22 -57° | 3.8